Conformers of CC(C)[C@H](CC[C@H]1NC[C@H]2CCNCC[C@H]2S1)N[C@@H]1CCCN1, calculated (gas phase, atoms numbered as in the SMILES, hydrogens last, ±0.004 eV):

conformer: shape, ΔE (eV)
- 1: C1-C2-C4-C5 -175°; C2-C4-C5-C6 -62°; C4-C5-C6-C7 -167°; C5-C6-C7-N8 -53°; C2-C4-N18-C19 -177°, 0.000
- 2: C1-C2-C4-C5 44°; C2-C4-C5-C6 69°; C4-C5-C6-C7 53°; C5-C6-C7-N8 51°; C2-C4-N18-C19 -174°, 0.007
- 3: C1-C2-C4-C5 -153°; C2-C4-C5-C6 172°; C4-C5-C6-C7 -176°; C5-C6-C7-N8 177°; C2-C4-N18-C19 -68°, 0.023
- 4: C1-C2-C4-C5 58°; C2-C4-C5-C6 172°; C4-C5-C6-C7 -61°; C5-C6-C7-N8 -178°; C2-C4-N18-C19 -131°, 0.040
- 5: C1-C2-C4-C5 -176°; C2-C4-C5-C6 54°; C4-C5-C6-C7 57°; C5-C6-C7-N8 60°; C2-C4-N18-C19 -100°, 0.042